Calculated proton affinities of CCOC(=S)Cc1cccs1 (isolated molecules, 298.15 K, ±0.5 kcal/mol):

ion formed	atom	proton affinity (kcal/mol)
CCOC(=[SH+])Cc1cccs1	S	210.8
CC[OH+]C(=S)Cc1cccs1	O	185.4